Calculated enthalpies of isomers (isolated molecules, 298.15 K)

**C9H12OS (±0.9 kJ/mol)**

isomer: ΔH relative to the lowest isomer listed (kJ/mol)
- CC#C[C@H]1C[C@H]1/C=C/[S@](C)=O: 0
- CC#C[C@H]1C[C@H]1/C=C/[S@@](C)=O: 0
- CC#C[C@H]1C[C@H]1/C=C\[S@](C)=O: 10
- CC#C[C@H]1C[C@H]1/C=C\[S@@](C)=O: 11

**C12H17NO3 (±3 kJ/mol)**

- COc1ccc(C[C@H](CN)CC(=O)O)cc1: 0
- C[C@H](CCCO)OC(=O)Cc1ccncc1: 1
- COC[C@H](CO)C(=O)NCc1ccccc1: 38
- COc1ccc([C@H](CN(C)C)C(=O)O)cc1: 48
- COc1ccc(CC(=O)OCN(C)C)cc1: 68
- CO/C(COc1ccccc1)=N/CCCO: 133
- COCC/N=C(\COc1ccccc1)OC: 183
- COC/C(=N\Cc1ccc(OC)cc1)OC: 186

**C19H29OPS (±1.3 kJ/mol)**

- CP(C)c1ccccc1OC[C@H]1CSCC[C@@H]2CCCC[C@H]21: 0
- CP(C)c1ccccc1OC[C@H]1CSCC[C@@H]2CCCC[C@@H]21: 6
- CP(C)c1ccccc1OC[C@H]1CSCC[C@H]2CCCC[C@@H]21: 7
- CP(C)c1ccccc1OC[C@H]1CSCC[C@H]2CCCC[C@H]21: 25

**C9H15N (±0.8 kJ/mol)**

- C=C(C)[C@H]1N[C@H]1C1CCC1: 0
- C=C(C)[C@H]1N[C@@H]1C1CCC1: 1